**Geometry, calculated (gas phase, Å, at the energy minimum)**

**CC(=O)O[C@@H]1C[C@H](c2ccccc2)CO1, C12H14O3**

Rotational constants (GHz): 1.049, 0.381, 0.315

29
CC(=O)O[C@@H]1C[C@H](c2ccccc2)CO1
H 2.00 -2.94 -0.19
H 0.18 0.02 1.68
C 0.57 0.98 1.37
H 0.91 0.91 -1.57
C -1.37 0.78 -0.32
O 2.55 -1.22 2.39
C -0.20 1.59 0.17
H -4.36 -1.30 -1.66
H -4.66 1.09 -1.10
H -0.24 -1.04 -0.52
C -2.28 -1.32 -1.12
H 0.53 1.65 2.23
C -3.53 -0.72 -1.29
H 0.84 2.68 -1.45
H 2.91 -3.49 1.25
C 2.81 -2.71 0.51
C 2.00 0.88 0.88
C 2.52 -1.40 1.20
O 2.13 1.79 -0.15
C -3.69 0.62 -0.97
O 2.24 -0.44 0.31
C 0.91 1.75 -0.88
H -2.75 2.41 -0.24
C -2.62 1.36 -0.49
H -2.14 -2.36 -1.37
C -1.21 -0.57 -0.65
H -0.56 2.58 0.45
H 3.73 -2.61 -0.07
H 2.77 1.06 1.62

**CC(=O)O[C@@H]1CO[C@@H](Br)C1, C6H9BrO3**

Rotational constants (GHz): 2.814, 0.393, 0.387

19
CC(=O)O[C@@H]1CO[C@@H](Br)C1
C -1.66 0.69 -0.85
H 2.80 -0.78 1.98
H 0.47 -0.59 -1.35
C -2.48 1.94 -0.80
O -1.99 -0.35 -1.35
Br 3.06 -2.40 0.11
C 0.41 -0.26 -0.31
C 2.12 -0.99 1.17
H -1.98 2.72 -1.37
H 2.51 0.37 -0.50
O 0.93 -1.46 1.67
O -0.47 0.87 -0.25
H 1.61 1.05 0.87
H -3.46 1.75 -1.22
H -0.02 -2.36 0.06
C -0.03 -1.41 0.60
C 1.76 0.17 0.26
H -2.57 2.29 0.23
H -1.01 -1.25 1.04

**CC(=O)O[C@@H]1CO[C@H](C#N)C1, C7H9NO3**

Rotational constants (GHz): 1.663, 0.969, 0.765

20
CC(=O)O[C@@H]1CO[C@H](C#N)C1
H -0.35 1.73 -1.12
C 2.59 0.46 1.30
H -1.89 1.29 1.12
H -2.66 1.39 -0.49
H 0.34 -0.81 -1.66
H 3.62 0.60 1.00
C -0.55 -2.07 0.49
H 2.42 -0.57 1.62
C -0.57 0.84 -0.54
H 2.34 1.11 2.14
O 0.39 0.70 0.52
H -2.00 -2.10 -1.00
O -2.34 -0.52 0.24
C -1.93 0.85 0.13
H -1.22 -0.24 -2.27
C 1.69 0.75 0.14
O 2.03 0.99 -0.99
N 0.17 -2.63 1.20
C -1.43 -1.35 -0.45
C -0.64 -0.43 -1.38

**CC(=O)O[C@@H]1CO[C@H](C(=O)O)C1, C7H10O5**

Rotational constants (GHz): 1.468, 0.729, 0.605

22
CC(=O)O[C@@H]1CO[C@H](C(=O)O)C1
H -1.86 3.62 -0.16
H 0.80 0.62 1.63
H 2.03 -0.46 -2.85
C -0.74 -0.61 0.73
O -0.88 0.50 -0.17
O -1.66 1.71 1.55
C -1.35 1.63 0.39
H -0.38 2.98 -0.92
C -0.31 -1.80 -0.11
H 0.17 -0.62 2.73
C 1.78 -0.69 -1.01
H 1.71 -2.65 -0.20
H -0.62 -2.72 0.37
C 0.43 -0.40 1.70
C 1.22 -1.70 -0.02
O 1.67 -1.15 -2.27
H -1.68 -0.76 1.25
H -0.70 -1.75 -1.12
O 2.26 0.38 -0.73
H -1.95 2.43 -1.49
O 1.46 -1.32 1.30
C -1.40 2.75 -0.61